Computed bond lengths and angles of C[C@H](c1cn[nH]c1)c1cc(N(C)CB(O)O)ns1 (isolated molecules, atoms numbered as in the SMILES, hydrogens last)

{"bond": "C1-C2", "length_angstrom": 1.530}
{"bond": "C2-C3", "length_angstrom": 1.503}
{"bond": "C3:C4", "length_angstrom": 1.413}
{"bond": "C4:N5", "length_angstrom": 1.328}
{"bond": "N5:N6", "length_angstrom": 1.342}
{"bond": "N6:C7", "length_angstrom": 1.352}
{"bond": "C2-C8", "length_angstrom": 1.506}
{"bond": "C8:C9", "length_angstrom": 1.364}
{"bond": "C9:C10", "length_angstrom": 1.435}
{"bond": "C10-N11", "length_angstrom": 1.367}
{"bond": "N11-C12", "length_angstrom": 1.449}
{"bond": "N11-C13", "length_angstrom": 1.470}
{"bond": "C13-B14", "length_angstrom": 1.593}
{"bond": "B14-O15", "length_angstrom": 1.356}
{"bond": "B14-O16", "length_angstrom": 1.364}
{"bond": "C10:N17", "length_angstrom": 1.328}
{"bond": "N17:S18", "length_angstrom": 1.657}
{"bond": "C7:C3", "length_angstrom": 1.377}
{"bond": "S18:C8", "length_angstrom": 1.708}

{"angle": "C1-C2-C3", "value_degrees": 111.4}
{"angle": "C1-C2-C8", "value_degrees": 111.3}
{"angle": "C3-C2-C8", "value_degrees": 110.8}
{"angle": "C2-C3-C4", "value_degrees": 128.4}
{"angle": "C2-C3-C7", "value_degrees": 127.5}
{"angle": "C4-C3-C7", "value_degrees": 104.1}
{"angle": "C3-C4-N5", "value_degrees": 112.0}
{"angle": "C4-N5-N6", "value_degrees": 104.2}
{"angle": "N5-N6-C7", "value_degrees": 113.1}
{"angle": "N6-C7-C3", "value_degrees": 106.6}
{"angle": "C2-C8-C9", "value_degrees": 128.9}
{"angle": "C2-C8-S18", "value_degrees": 122.1}
{"angle": "C9-C8-S18", "value_degrees": 108.9}
{"angle": "C8-C9-C10", "value_degrees": 110.9}